Vibrations, calculated (isolated molecules, harmonic)

**C#CCN(C(=O)O)[C@H]1CO1, C6H7NO3**

Frequencies (harmonic, cm-1): 37, 79, 90, 106, 220, 241, 294, 349, 420, 435, 501, 534, 604, 638, 648, 676, 773, 791, 832, 900, 945, 966, 1038, 1104, 1123, 1163, 1175, 1201, 1285, 1316, 1363, 1384, 1448, 1484, 1500, 1551, 1802, 2180, 3079, 3123, 3140, 3218, 3231, 3463, 3811
Zero-point energy: 80.4 kcal/mol
Entropy at 298.15 K (vibrations below 60 cm^-1 counted as 60): 410.8 J/(mol K)
Rotational constants (GHz): 1.522, 1.312, 0.807

**C#CCN(C(=O)O)c1ccccc1, C10H9NO2**

Frequencies (harmonic, cm-1): 40, 62, 79, 95, 123, 213, 263, 295, 341, 363, 408, 416, 466, 528, 547, 618, 633, 646, 663, 676, 708, 758, 778, 790, 852, 925, 931, 943, 988, 1005, 1019, 1043, 1069, 1104, 1138, 1174, 1202, 1232, 1278, 1324, 1360, 1374, 1393, 1457, 1470, 1502, 1540, 1636, 1652, 1789, 2178, 3080, 3132, 3186, 3193, 3203, 3211, 3220, 3462, 3806
Zero-point energy: 106.6 kcal/mol
Entropy at 298.15 K (vibrations below 60 cm^-1 counted as 60): 449.1 J/(mol K)
Rotational constants (GHz): 1.258, 0.641, 0.463

**C#CCN(C=O)C(=O)O, C5H5NO3**

Frequencies (harmonic, cm-1): 32, 86, 116, 246, 282, 291, 325, 365, 476, 503, 613, 657, 686, 744, 787, 827, 851, 957, 968, 1038, 1182, 1229, 1280, 1389, 1409, 1438, 1476, 1504, 1736, 1862, 2186, 3052, 3083, 3146, 3353, 3462
Zero-point energy: 62.4 kcal/mol
Entropy at 298.15 K (vibrations below 60 cm^-1 counted as 60): 384.0 J/(mol K)
Rotational constants (GHz): 2.404, 1.335, 0.994

**C#CCN(COC)C(=O)O, C6H9NO3**

Frequencies (harmonic, cm-1): 34, 57, 67, 93, 128, 181, 235, 283, 299, 344, 425, 454, 507, 546, 625, 648, 663, 677, 781, 824, 945, 952, 973, 1043, 1131, 1150, 1185, 1219, 1225, 1288, 1336, 1356, 1392, 1430, 1476, 1483, 1500, 1504, 1513, 1521, 1796, 2179, 3020, 3070, 3075, 3085, 3133, 3149, 3152, 3463, 3813
Zero-point energy: 95.0 kcal/mol
Entropy at 298.15 K (vibrations below 60 cm^-1 counted as 60): 436.2 J/(mol K)
Rotational constants (GHz): 1.632, 1.081, 0.751

**C#CCN(Cc1ccccc1)C(=O)O, C11H11NO2**

Frequencies (harmonic, cm-1): 16, 22, 44, 69, 95, 144, 212, 236, 288, 310, 358, 394, 411, 467, 488, 533, 559, 620, 628, 646, 650, 676, 714, 760, 776, 825, 831, 867, 934, 946, 967, 982, 994, 1010, 1018, 1050, 1093, 1121, 1173, 1196, 1200, 1228, 1243, 1312, 1334, 1347, 1366, 1387, 1406, 1480, 1487, 1491, 1518, 1533, 1634, 1654, 1784, 2178, 3038, 3061, 3139, 3157, 3168, 3175, 3186, 3197, 3207, 3462, 3814
Zero-point energy: 124.8 kcal/mol
Entropy at 298.15 K (vibrations below 60 cm^-1 counted as 60): 477.6 J/(mol K)
Rotational constants (GHz): 1.007, 0.493, 0.368

**C#CCN(NC(C)=O)C(=O)O, C6H8N2O3**

Frequencies (harmonic, cm-1): 27, 45, 65, 78, 104, 111, 175, 266, 314, 328, 357, 381, 416, 453, 536, 562, 617, 641, 660, 678, 699, 780, 862, 956, 962, 989, 1030, 1059, 1122, 1205, 1263, 1309, 1330, 1385, 1406, 1473, 1479, 1494, 1495, 1524, 1771, 1812, 2185, 3057, 3061, 3142, 3143, 3159, 3462, 3651, 3809
Zero-point energy: 89.9 kcal/mol
Entropy at 298.15 K (vibrations below 60 cm^-1 counted as 60): 459.1 J/(mol K)
Rotational constants (GHz): 1.227, 1.025, 0.657